# Computed tautomers (isolated molecules, 298.15 K, ±0.02 eV)

tautomer A,tautomer B,ΔH (A to B) (eV),ΔG (A to B) (eV),B at equilibrium (%)
C=C(O)Oc1cc(CO)cc([N+](=O)[O-])c1,CC(=O)Oc1cc(CO)cc([N+](=O)[O-])c1,-1.104,-1.123,>99
CC(CCC(=N)O)C1CC1,CC(CCC(N)=O)C1CC1,-0.503,-0.531,>99
CC(CC=C(N)O)C1CC1,CC(CCC(N)=O)C1CC1,-0.997,-1.017,>99